## Heats of reaction, calculated (isolated molecules, 298.15 K, machine-learned potential, ±0.6 kcal/mol)

| reaction | type | heat of reaction (kcal/mol) | Gibbs energy of reaction (kcal/mol) | log10 K |
| --- | --- | --- | --- | --- |
| OCc1cncs1 + O[N+](=O)[O-] → O=[N+]([O-])c1ncc(CO)s1 + O | nitration of the aromatic ring with nitric acid | -23.4 | -22.2 | 16.2 |
| OCc1cncs1 + C → CO + Cc1cncs1 | exchange of groups with methane | 4.3 | 2.4 | -1.8 |
| OCc1cncs1 + ClCl → OC(Cl)c1cncs1 + Cl | chlorination of a saturated carbon | -30.7 | -29.8 | 21.8 |
| OCc1cncs1 + ClCl → OCc1scnc1Cl + Cl | chlorination of the aromatic ring | -27.2 | -26.9 | 19.7 |
| Oc1cncs1 + O[N+](=O)[O-] → O=[N+]([O-])c1ncc(O)s1 + O | nitration of the aromatic ring with nitric acid | -24.9 | -23.5 | 17.2 |
| Oc1cncs1 + ClCl → Oc1scnc1Cl + Cl | chlorination of the aromatic ring | -29.4 | -28.7 | 21.0 |
| Oc1cncs1 + O[N+](=O)[O-] → O=[N+]([O-])c1ncsc1O + O | nitration of the aromatic ring with nitric acid | -33.6 | -31.4 | 23.0 |
| Oc1cncs1 + ClCl → Oc1cnc(Cl)s1 + Cl | chlorination of the aromatic ring | -26.9 | -26.5 | 19.4 |